**Calculated conformers (gas phase, atoms numbered as in the SMILES, hydrogens last, from a machine-learned potential, ±0.4 kJ/mol)**

ClC[C@H](Oc1ccccc1)c1ccccc1:

conformer: shape | relative energy (kJ/mol)
1: Cl1-C2-C3-O4 -67°; C2-C3-O4-C5 165°; C3-O4-C5-C6 6°; C2-C3-C11-C12 -87° | 0.0
2: Cl1-C2-C3-O4 -173°; C2-C3-O4-C5 167°; C3-O4-C5-C6 1°; C2-C3-C11-C12 -98° | 1.4
3: Cl1-C2-C3-O4 -174°; C2-C3-O4-C5 165°; C3-O4-C5-C6 -177°; C2-C3-C11-C12 80° | 1.5
4: Cl1-C2-C3-O4 -170°; C2-C3-O4-C5 80°; C3-O4-C5-C6 178°; C2-C3-C11-C12 -102° | 6.8
5: Cl1-C2-C3-O4 -67°; C2-C3-O4-C5 152°; C3-O4-C5-C6 119°; C2-C3-C11-C12 -98° | 8.2

CS(=O)(=O)NC(=S)Nc1ccc(C(F)(F)F)cc1:

1: C1-S2-N5-C6 -61°; S2-N5-C6-S7 143°; N5-C6-N8-C9 176°; C6-N8-C9-C10 4°; C11-C12-C13-F14 -3°; hydrogen bond N8-H···O3 1.92 Å | 0.0
2: C1-S2-N5-C6 -62°; S2-N5-C6-S7 145°; N5-C6-N8-C9 178°; C6-N8-C9-C10 -8°; C11-C12-C13-F14 152°; hydrogen bond N8-H···O3 1.92 Å | 0.1
3: C1-S2-N5-C6 -61°; S2-N5-C6-S7 141°; N5-C6-N8-C9 174°; C6-N8-C9-C10 25°; C11-C12-C13-F14 -77°; hydrogen bond N8-H···O4 1.92 Å | 0.4
4: C1-S2-N5-C6 77°; S2-N5-C6-S7 -27°; N5-C6-N8-C9 -13°; C6-N8-C9-C10 -43°; C11-C12-C13-F14 -5° | 18.6
5: C1-S2-N5-C6 -60°; S2-N5-C6-S7 114°; N5-C6-N8-C9 -23°; C6-N8-C9-C10 -29°; C11-C12-C13-F14 170° | 25.5

CC(=O)[C@]12C[C@H](S)SC[C@H]1C[C@@H](OCCO)[C@@H](C(=O)CB(O)O)N2:

1: C1-C2-C4-C5 79°; C5-C6-S7-H31 -62°; C11-C12-O13-C14 -83°; C12-O13-C14-C15 180°; O13-C14-C15-O16 172°; C2 on C4 equatorial; N24 on C4 axial; S7 on C6 equatorial; C11 on C10 equatorial; C2 on C4 axial; C5 on C4 equatorial; C9 on C10 axial; O13 on C12 axial; C18 on C17 equatorial; hydrogen bond O22-H···O19 2.03 Å | 0.0
2: C1-C2-C4-C5 -74°; C5-C6-S7-H31 78°; C11-C12-O13-C14 -150°; C12-O13-C14-C15 149°; O13-C14-C15-O16 67°; C2 on C4 equatorial; N24 on C4 axial; S7 on C6 equatorial; C11 on C10 equatorial; C2 on C4 axial; C5 on C4 equatorial; C9 on C10 axial; O13 on C12 axial; C18 on C17 equatorial; hydrogen bond O23-H···N24 1.89 Å | 41.9
3: C1-C2-C4-C5 -60°; C5-C6-S7-H31 175°; C11-C12-O13-C14 -156°; C12-O13-C14-C15 96°; O13-C14-C15-O16 -68° | 45.2
4: C1-C2-C4-C5 -54°; C5-C6-S7-H31 67°; C11-C12-O13-C14 -145°; C12-O13-C14-C15 93°; O13-C14-C15-O16 -67°; hydrogen bond O22-H···O19 2.05 Å | 47.9
5: C1-C2-C4-C5 -76°; C5-C6-S7-H31 180°; C11-C12-O13-C14 -149°; C12-O13-C14-C15 47°; O13-C14-C15-O16 47°; C2 on C4 equatorial; N24 on C4 axial; S7 on C6 equatorial; C11 on C10 equatorial; C2 on C4 axial; C5 on C4 equatorial; C9 on C10 axial; O13 on C12 axial; C18 on C17 equatorial | 54.3

CC(=O)[C@]12C[C@H](S)SC[C@@H]1C[C@H](OCCO)[C@@H](C(=O)CB(O)O)N2:

1: C1-C2-C4-C5 -61°; C5-C6-S7-H31 56°; C11-C12-O13-C14 62°; C12-O13-C14-C15 173°; O13-C14-C15-O16 -71°; C2 on C4 axial; N24 on C4 equatorial; S7 on C6 axial; C11 on C10 equatorial; C2 on C4 axial; C5 on C4 equatorial; C9 on C10 equatorial; O13 on C12 equatorial; C18 on C17 equatorial; hydrogen bond O16-H···O23 1.98 Å; hydrogen bond O22-H···O16 2.13 Å; hydrogen bond O23-H···O19 2.23 Å | 0.0
2: C1-C2-C4-C5 -59°; C5-C6-S7-H31 -168°; C11-C12-O13-C14 -56°; C12-O13-C14-C15 -180°; O13-C14-C15-O16 70°; C2 on C4 axial; N24 on C4 equatorial; S7 on C6 axial; C11 on C10 equatorial; C2 on C4 axial; C5 on C4 equatorial; C9 on C10 equatorial; O13 on C12 equatorial; C18 on C17 equatorial; hydrogen bond O16-H···O22 2.06 Å; hydrogen bond O22-H···O19 2.14 Å | 25.8
3: C1-C2-C4-C5 -67°; C5-C6-S7-H31 -81°; C11-C12-O13-C14 68°; C12-O13-C14-C15 169°; O13-C14-C15-O16 178°; C2 on C4 axial; N24 on C4 equatorial; S7 on C6 axial; C11 on C10 equatorial; C2 on C4 axial; C5 on C4 equatorial; C9 on C10 equatorial; O13 on C12 equatorial; C18 on C17 equatorial | 41.8
4: C1-C2-C4-C5 -60°; C5-C6-S7-H31 -169°; C11-C12-O13-C14 75°; C12-O13-C14-C15 -180°; O13-C14-C15-O16 62°; C2 on C4 axial; N24 on C4 equatorial; S7 on C6 axial; C11 on C10 equatorial; C2 on C4 axial; C5 on C4 equatorial; C9 on C10 equatorial; O13 on C12 equatorial; C18 on C17 equatorial; hydrogen bond N24-H···O22 2.26 Å | 42.3
5: C1-C2-C4-C5 -58°; C5-C6-S7-H31 -175°; C11-C12-O13-C14 88°; C12-O13-C14-C15 88°; O13-C14-C15-O16 179°; C2 on C4 axial; N24 on C4 equatorial; S7 on C6 axial; C11 on C10 equatorial; C2 on C4 axial; C5 on C4 equatorial; C9 on C10 equatorial; O13 on C12 equatorial; C18 on C17 equatorial | 46.9